# Vibrations (computed, isolated molecules, harmonic)

## c1ccc(C2CCN(C3CC3)CC2)cc1, C14H19N

Vibrational wavenumbers, cm⁻¹: 35, 46, 85, 102, 146, 180, 217, 252, 275, 292, 356, 411, 425, 456, 478, 482, 515, 546, 628, 644, 712, 758, 772, 798, 823, 829, 840, 858, 883, 918, 919, 943, 983, 987, 1004, 1005, 1018, 1022, 1046, 1048, 1056, 1073, 1074, 1092, 1128, 1139, 1142, 1172, 1181, 1200, 1201, 1211, 1214, 1228, 1242, 1279, 1290, 1306, 1323, 1330, 1348, 1363, 1375, 1382, 1407, 1409, 1429, 1460, 1477, 1487, 1490, 1499, 1510, 1514, 1533, 1631, 1653, 2905, 2910, 3007, 3037, 3040, 3051, 3079, 3081, 3087, 3090, 3148, 3153, 3167, 3172, 3185, 3194, 3206, 3237, 3249
Zero-point energy: 793.0 kJ/mol
Entropy at 298.15 K (vibrations below 60 cm^-1 counted as 60): 473.1 J/(mol K)
Rotational constants (GHz): 2.077, 0.249, 0.247

## c1ccc(CC2CCNCC2)cc1, C12H17N

Vibrational wavenumbers, cm⁻¹: 34, 52, 65, 149, 211, 251, 268, 335, 362, 411, 420, 434, 463, 508, 580, 596, 629, 711, 758, 801, 815, 825, 836, 859, 899, 916, 926, 952, 986, 1001, 1003, 1009, 1019, 1050, 1070, 1082, 1114, 1128, 1140, 1172, 1175, 1182, 1198, 1206, 1230, 1236, 1294, 1304, 1319, 1334, 1344, 1356, 1357, 1370, 1394, 1405, 1430, 1475, 1485, 1487, 1490, 1495, 1505, 1514, 1533, 1632, 1654, 2928, 2930, 2994, 3023, 3025, 3029, 3070, 3076, 3081, 3083, 3085, 3165, 3171, 3184, 3193, 3206, 3536
Zero-point energy: 705.9 kJ/mol
Entropy at 298.15 K (vibrations below 60 cm^-1 counted as 60): 440.5 J/(mol K)
Rotational constants (GHz): 1.993, 0.389, 0.371

## c1ccc(N2CCC(C3CC3)CC2)cc1, C14H19N

Vibrational wavenumbers, cm⁻¹: 43, 57, 73, 114, 138, 170, 224, 252, 275, 319, 367, 413, 418, 442, 456, 489, 493, 540, 625, 633, 708, 749, 774, 779, 826, 831, 836, 851, 885, 905, 933, 941, 971, 980, 985, 996, 1014, 1014, 1033, 1049, 1053, 1068, 1073, 1107, 1116, 1137, 1144, 1172, 1178, 1196, 1201, 1206, 1216, 1224, 1258, 1275, 1289, 1310, 1325, 1333, 1364, 1368, 1382, 1387, 1393, 1423, 1440, 1473, 1477, 1487, 1491, 1500, 1512, 1519, 1536, 1627, 1651, 2921, 2930, 2984, 3028, 3031, 3080, 3082, 3090, 3121, 3139, 3141, 3146, 3179, 3185, 3197, 3208, 3216, 3225, 3238
Zero-point energy: 793.4 kJ/mol
Entropy at 298.15 K (vibrations below 60 cm^-1 counted as 60): 474.2 J/(mol K)
Rotational constants (GHz): 2.222, 0.253, 0.235

## c1ccc(N2CCCCC2)cc1, C11H15N

Vibrational wavenumbers, cm⁻¹: 63, 79, 136, 235, 254, 301, 308, 388, 417, 439, 458, 494, 536, 620, 625, 708, 748, 774, 826, 838, 864, 874, 904, 938, 945, 979, 983, 996, 1014, 1049, 1059, 1069, 1087, 1107, 1160, 1166, 1173, 1181, 1205, 1253, 1267, 1297, 1308, 1326, 1359, 1367, 1369, 1391, 1394, 1396, 1423, 1481, 1488, 1490, 1498, 1500, 1515, 1536, 1628, 1652, 2922, 2931, 3022, 3038, 3039, 3082, 3087, 3091, 3093, 3120, 3178, 3185, 3197, 3208, 3216
Zero-point energy: 630.1 kJ/mol
Entropy at 298.15 K (vibrations below 60 cm^-1 counted as 60): 409.9 J/(mol K)
Rotational constants (GHz): 2.560, 0.540, 0.469

## BrN1CCN(Br)CC1, C4H8Br2N2

Vibrational wavenumbers, cm⁻¹: 73, 162, 185, 234, 270, 291, 362, 406, 436, 490, 661, 726, 864, 866, 925, 945, 1045, 1067, 1087, 1131, 1145, 1202, 1214, 1289, 1299, 1312, 1353, 1370, 1392, 1399, 1490, 1493, 1503, 1510, 3002, 3003, 3010, 3011, 3113, 3113, 3114, 3115
Zero-point energy: 333.0 kJ/mol
Entropy at 298.15 K (vibrations below 60 cm^-1 counted as 60): 381.6 J/(mol K)
Rotational constants (GHz): 4.816, 0.295, 0.282

## BrN1CCN(C2CC2)CC1, C7H13BrN2

Vibrational wavenumbers, cm⁻¹: 64, 98, 155, 185, 226, 248, 276, 338, 398, 448, 460, 505, 519, 695, 767, 811, 840, 867, 877, 915, 937, 1001, 1015, 1050, 1061, 1076, 1080, 1090, 1138, 1146, 1154, 1202, 1217, 1217, 1238, 1244, 1300, 1301, 1325, 1357, 1382, 1395, 1408, 1428, 1460, 1489, 1494, 1501, 1510, 1514, 2949, 2952, 3000, 3000, 3062, 3086, 3087, 3109, 3110, 3148, 3153, 3238, 3250
Zero-point energy: 523.8 kJ/mol
Entropy at 298.15 K (vibrations below 60 cm^-1 counted as 60): 411.5 J/(mol K)
Rotational constants (GHz): 3.566, 0.371, 0.350